Computed conformers (isolated molecules, atoms numbered as in the SMILES, hydrogens last, ±0.004 eV):

C[C@H]1c2c(c[nH]c2O)CC[C@]1(/C=N\O)C(F)(F)F

conformer: shape, energy above the lowest (eV)
- 1: N6-C7-O8-H25 -162°; C10-C11-C12-N13 -45°; C12-N13-O14-H31 -179°; C10-C11-C15-F16 168°, 0.000
- 2: N6-C7-O8-H25 162°; C10-C11-C12-N13 164°; C12-N13-O14-H31 179°; C10-C11-C15-F16 -67°, 0.035
- 3: N6-C7-O8-H25 -168°; C10-C11-C12-N13 66°; C12-N13-O14-H31 -178°; C10-C11-C15-F16 61°, 0.046
- 4: N6-C7-O8-H25 160°; C10-C11-C12-N13 35°; C12-N13-O14-H31 -180°; C10-C11-C15-F16 55°, 0.084
- 5: N6-C7-O8-H25 -155°; C10-C11-C12-N13 82°; C12-N13-O14-H31 -179°; C10-C11-C15-F16 -61°, 0.091

C[C@H]1c2c(c[nH]c2O)CC[C@@]1(/C=N/O)C(F)(F)F

- 1: N6-C7-O8-H25 159°; C10-C11-C12-N13 -136°; C12-N13-O14-H31 -179°; C10-C11-C15-F16 49°, 0.000
- 2: N6-C7-O8-H25 174°; C10-C11-C12-N13 24°; C12-N13-O14-H31 -180°; C10-C11-C15-F16 51°, 0.025
- 3: N6-C7-O8-H25 -158°; C10-C11-C12-N13 -104°; C12-N13-O14-H31 179°; C10-C11-C15-F16 -44°, 0.073